**Bond dissociation enthalpies (computed, isolated molecules, 298.15 K, ±0.4 kcal/mol)**

COCS(=O)(=O)O

{"bond": "C-O", "radicals_formed": "methyl radical ([CH3]) + [O]CS(=O)(=O)O", "bond_dissociation_enthalpy_kcal_per_mol": 86.2}
{"bond": "C-O", "radicals_formed": "methoxy radical (C[O]) + [CH2]S(=O)(=O)O", "bond_dissociation_enthalpy_kcal_per_mol": 86.4}
{"bond": "C-S", "radicals_formed": "[CH2]OC + O=[S](=O)O", "bond_dissociation_enthalpy_kcal_per_mol": 73.2}
{"bond": "O-S", "radicals_formed": "COC[S](=O)=O + hydroxyl radical ([OH])", "bond_dissociation_enthalpy_kcal_per_mol": 88.6}
{"bond": "C-H", "radicals_formed": "[CH2]OCS(=O)(=O)O + hydrogen atom ([H])", "bond_dissociation_enthalpy_kcal_per_mol": 98.3}
{"bond": "C-H", "radicals_formed": "CO[CH]S(=O)(=O)O + hydrogen atom ([H])", "bond_dissociation_enthalpy_kcal_per_mol": 96.3}
{"bond": "O-H", "radicals_formed": "COCS([O])(=O)=O + hydrogen atom ([H])", "bond_dissociation_enthalpy_kcal_per_mol": 110.0}

CB(C)CC(C)C

{"bond": "C-B", "radicals_formed": "methyl radical ([CH3]) + C[B]CC(C)C", "bond_dissociation_enthalpy_kcal_per_mol": 102.8}
{"bond": "C-B", "radicals_formed": "C[B]C + [CH2]C(C)C", "bond_dissociation_enthalpy_kcal_per_mol": 100.9}
{"bond": "C-C", "radicals_formed": "[CH2]B(C)C + isopropyl radical (C[CH]C)", "bond_dissociation_enthalpy_kcal_per_mol": 80.0}
{"bond": "C-C", "radicals_formed": "C[CH]CB(C)C + methyl radical ([CH3])", "bond_dissociation_enthalpy_kcal_per_mol": 84.0}
{"bond": "C-H", "radicals_formed": "[CH2]B(C)CC(C)C + hydrogen atom ([H])", "bond_dissociation_enthalpy_kcal_per_mol": 96.0}
{"bond": "C-H", "radicals_formed": "CB(C)[CH]C(C)C + hydrogen atom ([H])", "bond_dissociation_enthalpy_kcal_per_mol": 91.5}
{"bond": "C-H", "radicals_formed": "CB(C)C[C](C)C + hydrogen atom ([H])", "bond_dissociation_enthalpy_kcal_per_mol": 92.4}
{"bond": "C-H", "radicals_formed": "[CH2]C(C)CB(C)C + hydrogen atom ([H])", "bond_dissociation_enthalpy_kcal_per_mol": 101.6}